Relaxed molecules, computed positions (Å). Atoms in the order of the SMILES, hydrogens last

**C=C(CO/C=C/[C@H]1CO1)C1CCC1**

Bonds of each atom but hydrogen, with their lengths:
C1: C2 1.33, H14 1.08, H15 1.08
C2: C1 1.33, C3 1.49, C10 1.49
C3: C2 1.49, O4 1.43, H16 1.10, H17 1.09
O4: C3 1.43, C5 1.35
C5: O4 1.35, C6 1.34, H18 1.07
C6: C5 1.34, C7 1.47, H19 1.08
C7: C6 1.47, C8 1.47, O9 1.45, H20 1.08
C8: C7 1.47, O9 1.43, H21 1.08, H22 1.08
O9: C7 1.45, C8 1.43
C10: C2 1.49, C11 1.54, C13 1.55, H23 1.10
C11: C10 1.54, C12 1.54, H24 1.09, H25 1.09
C12: C11 1.54, C13 1.54, H26 1.09, H27 1.09
C13: C10 1.55, C12 1.54, H28 1.09, H29 1.10

Double bonds: C1=C2, C5=C6

C5=C6 E: O4 and C7 on opposite sides

| atom | x (Å) | y (Å) | z (Å) |
| --- | --- | --- | --- |
| C1 | -2.46 | -1.36 | 0.84 |
| C2 | -1.36 | -1.03 | 0.16 |
| C3 | -0.58 | 0.19 | 0.53 |
| O4 | -0.42 | 0.99 | -0.64 |
| C5 | 0.32 | 2.11 | -0.49 |
| C6 | 0.89 | 2.57 | 0.63 |
| C7 | 1.65 | 3.83 | 0.61 |
| C8 | 1.86 | 4.62 | 1.83 |
| O9 | 2.92 | 3.82 | 1.30 |
| C10 | -0.80 | -1.85 | -0.95 |
| C11 | -1.30 | -3.28 | -1.22 |
| C12 | 0.15 | -3.66 | -1.59 |
| C13 | 0.63 | -2.43 | -0.80 |
| H14 | -2.83 | -0.73 | 1.64 |
| H15 | -3.01 | -2.26 | 0.62 |
| H16 | 0.42 | -0.09 | 0.90 |
| H17 | -1.09 | 0.76 | 1.30 |
| H18 | 0.41 | 2.64 | -1.42 |
| H19 | 0.83 | 2.05 | 1.58 |
| H20 | 1.68 | 4.35 | -0.34 |
| H21 | 2.00 | 5.69 | 1.75 |
| H22 | 1.44 | 4.26 | 2.76 |
| H23 | -0.84 | -1.27 | -1.88 |
| H24 | -2.08 | -3.43 | -1.96 |
| H25 | -1.59 | -3.77 | -0.29 |
| H26 | 0.33 | -3.53 | -2.66 |
| H27 | 0.52 | -4.64 | -1.28 |
| H28 | 1.47 | -1.85 | -1.19 |
| H29 | 0.83 | -2.69 | 0.25 |

**C=C[C@H](C[C@@H](C=C)c1ccc(C#N)cc1)C(=O)O**

Bonds of each atom but hydrogen, with their lengths:
C1: C2 1.33, H19 1.08, H20 1.08
C2: C1 1.33, C3 1.51, H21 1.09
C3: C2 1.51, C4 1.52, C16 1.52, H22 1.09
C4: C3 1.52, C5 1.53, H23 1.09, H24 1.09
C5: C4 1.53, C6 1.50, C8 1.51, H25 1.10
C6: C5 1.50, C7 1.34, H26 1.09
C7: C6 1.34, H27 1.07, H28 1.09
C8: C5 1.51, C9 1.40, C15 1.39
C9: C8 1.40, C10 1.38, H29 1.09
C10: C9 1.38, C11 1.40, H30 1.08
C11: C10 1.40, C12 1.43, C14 1.39
C12: C11 1.43, N13 1.16
N13: C12 1.16
C14: C11 1.39, C15 1.38, H31 1.08
C15: C8 1.39, C14 1.38, H32 1.08
C16: C3 1.52, O17 1.21, O18 1.34
O17: C16 1.21
O18: C16 1.34, H33 0.96

Double bonds: C1=C2, C6=C7, C16=O17
Triple bond: C12#N13
Aromatic bonds: C8:C9, C8:C15, C9:C10, C10:C11, C11:C14, C14:C15

C3 [C@H]: H22, C4, C16 anticlockwise seen from C2
C5 [C@@H]: H25, C6, C8 clockwise seen from C4

| atom | x (Å) | y (Å) | z (Å) |
| --- | --- | --- | --- |
| C1 | -3.85 | -0.16 | 0.17 |
| C2 | -3.04 | 0.73 | -0.40 |
| C3 | -1.60 | 0.45 | -0.75 |
| C4 | -0.67 | 1.42 | -0.03 |
| C5 | 0.82 | 1.15 | -0.28 |
| C6 | 1.72 | 2.18 | 0.34 |
| C7 | 1.34 | 3.21 | 1.10 |
| C8 | 1.20 | -0.24 | 0.18 |
| C9 | 1.36 | -0.51 | 1.54 |
| C10 | 1.66 | -1.78 | 1.99 |
| C11 | 1.82 | -2.82 | 1.06 |
| C12 | 2.13 | -4.14 | 1.52 |
| N13 | 2.38 | -5.21 | 1.88 |
| C14 | 1.67 | -2.56 | -0.30 |
| C15 | 1.37 | -1.28 | -0.73 |
| C16 | -1.44 | 0.60 | -2.25 |
| O17 | -1.37 | 1.66 | -2.83 |
| O18 | -1.43 | -0.58 | -2.89 |
| H19 | -3.51 | -1.16 | 0.40 |
| H20 | -4.87 | 0.10 | 0.41 |
| H21 | -3.39 | 1.73 | -0.64 |
| H22 | -1.37 | -0.58 | -0.49 |
| H23 | -0.91 | 2.43 | -0.35 |
| H24 | -0.87 | 1.35 | 1.04 |
| H25 | 0.99 | 1.19 | -1.37 |
| H26 | 2.78 | 2.04 | 0.14 |
| H27 | 0.31 | 3.40 | 1.34 |
| H28 | 2.08 | 3.89 | 1.51 |
| H29 | 1.24 | 0.30 | 2.26 |
| H30 | 1.78 | -1.99 | 3.04 |
| H31 | 1.80 | -3.37 | -1.01 |
| H32 | 1.25 | -1.09 | -1.79 |
| H33 | -1.39 | -0.37 | -3.83 |